# Acidities of C=CC(CO)S(C)=O, computed (gas phase, 298.15 K, ±0.5 kcal/mol)

ion formed: atom; deprotonation enthalpy (kcal/mol)
- C=C[C-](CO)S(C)=O: C; 356.4
- C=CC(C[O-])S(C)=O: O; 362.8
- C=CC(CO)S([CH2-])=O: C; 365.0